Calculated conformers (gas phase, atoms numbered as in the SMILES, hydrogens last, ±0.4 kJ/mol)

O=C(O)/C=C/C=C/C=C/CF

conformer,shape,energy above the lowest (kJ/mol)
1,O1-C2-O3-H12 0°; O1-C2-C4-C5 0°; C4-C5-C6-C7 -180°; C6-C7-C8-C9 -180°; C8-C9-C10-F11 0°,0.0
2,O1-C2-O3-H12 0°; O1-C2-C4-C5 180°; C4-C5-C6-C7 -180°; C6-C7-C8-C9 -180°; C8-C9-C10-F11 0°,1.7
3,O1-C2-O3-H12 0°; O1-C2-C4-C5 -1°; C4-C5-C6-C7 180°; C6-C7-C8-C9 -28°; C8-C9-C10-F11 -1°,13.2
4,O1-C2-O3-H12 0°; O1-C2-C4-C5 1°; C4-C5-C6-C7 -22°; C6-C7-C8-C9 179°; C8-C9-C10-F11 0°,13.6
5,O1-C2-O3-H12 0°; O1-C2-C4-C5 179°; C4-C5-C6-C7 179°; C6-C7-C8-C9 -26°; C8-C9-C10-F11 -120°,15.5

O=C(O)/C=C/C=C/C=C\CF

conformer,shape,energy above the lowest (kJ/mol)
1,O1-C2-O3-H12 0°; O1-C2-C4-C5 1°; C4-C5-C6-C7 -180°; C6-C7-C8-C9 178°; C8-C9-C10-F11 132°,0.0
2,O1-C2-O3-H12 0°; O1-C2-C4-C5 179°; C4-C5-C6-C7 180°; C6-C7-C8-C9 -178°; C8-C9-C10-F11 -131°,1.6
3,O1-C2-O3-H12 0°; O1-C2-C4-C5 0°; C4-C5-C6-C7 179°; C6-C7-C8-C9 -35°; C8-C9-C10-F11 -145°,9.7
4,O1-C2-O3-H12 0°; O1-C2-C4-C5 -179°; C4-C5-C6-C7 -179°; C6-C7-C8-C9 37°; C8-C9-C10-F11 -90°,11.2
5,O1-C2-O3-H12 0°; O1-C2-C4-C5 0°; C4-C5-C6-C7 -22°; C6-C7-C8-C9 -179°; C8-C9-C10-F11 -128°,13.4

CC(=O)[C@H]1CCC[C@H]([N+](=O)[O-])C1

conformer,shape,energy above the lowest (kJ/mol)
1,C1-C2-C4-C5 86°; C7-C8-N9-O10 -131°; C2 on C4 equatorial; N9 on C8 axial,0.0
2,C1-C2-C4-C5 74°; C7-C8-N9-O10 -68°; C2 on C4 axial; N9 on C8 equatorial,2.4
3,C1-C2-C4-C5 -174°; C7-C8-N9-O10 -54°; C2 on C4 axial; N9 on C8 equatorial,3.1
4,C1-C2-C4-C5 -88°; C7-C8-N9-O10 27°; C2 on C4 equatorial; N9 on C8 axial,9.8
5,C1-C2-C4-C5 -40°; C7-C8-N9-O10 -135°; C2 on C4 equatorial; N9 on C8 axial,11.4

CC(=O)[C@H]1CCC[C@@H]([N+](=O)[O-])C1

conformer,shape,energy above the lowest (kJ/mol)
1,C1-C2-C4-C5 67°; C7-C8-N9-O10 -124°; C2 on C4 equatorial; N9 on C8 equatorial,0.0
2,C1-C2-C4-C5 162°; C7-C8-N9-O10 -117°; C2 on C4 equatorial; N9 on C8 equatorial,0.8
3,C1-C2-C4-C5 -83°; C7-C8-N9-O10 -113°; C2 on C4 equatorial; N9 on C8 equatorial,2.7
4,C1-C2-C4-C5 64°; C7-C8-N9-O10 51°,22.1
5,C1-C2-C4-C5 167°; C7-C8-N9-O10 -109°,22.7